Relaxed molecules, computed positions (Å). Atoms in no particular order

Positions:
H1 1.384 0.567 0.498
H2 0.405 -1.557 2.014
H3 -2.692 1.592 1.012
C4 0.149 -1.056 -0.080
H5 2.676 0.651 -1.704
C6 -2.125 0.731 0.668
O7 0.007 1.238 2.148
H8 2.250 -0.915 0.144
N9 -0.126 1.926 -2.344
C10 0.687 1.158 -2.055
H11 -1.170 -2.026 1.300
C12 -0.380 -1.277 1.312
H13 -1.513 1.010 -0.187
S14 -1.087 0.244 2.050
H15 1.662 -0.659 -2.314
O16 -0.462 -1.452 -1.049
C17 1.696 0.186 -1.629
H18 -2.796 -0.088 0.416
C19 1.435 -0.274 -0.199

Bonds of each atom but hydrogen, with their lengths:
C4: C12 1.505, O16 1.212, C19 1.510
C6: H3 1.087, H13 1.088, S14 1.796, H18 1.088
O7: S14 1.481
N9: C10 1.155
C10: N9 1.155, C17 1.464
C12: H2 1.090, C4 1.505, H11 1.089, S14 1.832
S14: C6 1.796, O7 1.481, C12 1.832
O16: C4 1.212
C17: H5 1.087, C10 1.464, H15 1.088, C19 1.525
C19: H1 1.093, C4 1.510, H8 1.092, C17 1.525

Double bonds: C4=O16, O7=S14
Triple bond: N9#C10

SMILES: C[S@](=O)CC(=O)CCC#N

Atoms in the order of the SMILES: C6, S14, O7, C12, C4, O16, C19, C17, C10, N9

---

Positions:
H1 -0.207 -3.058 -0.590
C2 0.175 0.764 -0.844
C3 0.456 1.644 0.358
H4 0.424 3.448 0.845
H5 -0.866 0.931 -1.144
C6 -0.546 -1.231 0.184
H7 -1.517 -1.093 -0.302
N8 -0.272 -2.616 0.316
O9 0.828 1.277 1.437
O10 0.450 -0.582 -0.621
H11 0.602 -2.762 0.800
H12 0.808 1.109 -1.660
H13 -0.563 -0.769 1.170
O14 0.226 2.937 0.050

Bonds of each atom but hydrogen, with their lengths:
C2: C3 1.516, H5 1.096, O10 1.392, H12 1.089
C3: C2 1.516, O9 1.199, O14 1.349
C6: H7 1.095, N8 1.418, O10 1.436, H13 1.089
N8: H1 1.010, C6 1.418, H11 1.010
O9: C3 1.199
O10: C2 1.392, C6 1.436
O14: C3 1.349, H4 0.966

Double bond: C3=O9

SMILES: NCOCC(=O)O

Atoms in the order of the SMILES: N8, C6, O10, C2, C3, O9, O14